Geometry and vibrations, computed (isolated molecules, Å, at the energy minimum)

C1=C[C@H](C2CCC2)[C@@H](c2ccco2)CC1, C14H18O

33
C14H18O
C -0.98 -0.65 -2.18
C -0.98 -1.15 -0.94
C -0.37 -0.45 0.24
C -1.46 -0.02 1.22
C -2.29 -1.12 1.93
C -2.26 -0.26 3.21
C -1.04 0.49 2.62
C 0.50 0.74 -0.17
C 1.86 0.29 -0.60
C 2.42 -0.91 -0.86
C 3.78 -0.65 -1.26
C 3.93 0.69 -1.21
O 2.77 1.29 -0.81
C -0.17 1.54 -1.30
C -0.38 0.68 -2.53
H -1.43 -1.23 -2.98
H -1.45 -2.11 -0.75
H 0.26 -1.16 0.78
H -2.13 0.70 0.75
H -1.68 -2.03 2.05
H -3.25 -1.39 1.50
H -2.13 -0.77 4.16
H -3.13 0.39 3.26
H -0.98 1.56 2.78
H -0.10 0.02 2.93
H 0.63 1.40 0.69
H 1.93 -1.87 -0.80
H 4.53 -1.37 -1.55
H 4.75 1.35 -1.41
H 0.43 2.42 -1.54
H -1.14 1.90 -0.94
H -1.02 1.19 -3.25
H 0.58 0.51 -3.04

Vibrational wavenumbers, cm⁻¹: 39, 54, 70, 99, 110, 149, 157, 226, 265, 297, 326, 372, 414, 466, 518, 584, 610, 631, 673, 710, 728, 744, 781, 791, 813, 831, 852, 875, 897, 908, 911, 931, 940, 957, 961, 984, 994, 1010, 1030, 1039, 1056, 1086, 1102, 1116, 1133, 1156, 1165, 1170, 1202, 1203, 1220, 1232, 1255, 1258, 1263, 1266, 1272, 1290, 1303, 1323, 1346, 1364, 1378, 1386, 1395, 1426, 1436, 1480, 1482, 1490, 1496, 1516, 1551, 1636, 1700, 3001, 3018, 3026, 3042, 3046, 3047, 3054, 3067, 3070, 3097, 3111, 3114, 3130, 3144, 3168, 3258, 3269, 3291
Zero-point energy: 181.3 kcal/mol
Entropy at 298.15 K (vibrations below 60 cm^-1 counted as 60): 479.5 J/(mol K)
Rotational constants (GHz): 1.046, 0.398, 0.351

C1=C[C@H]([C@H]2CO2)[C@H](c2ccncc2)CC1, C13H15NO

30
C13H15NO
C 0.55 -1.64 -2.47
C -0.67 -1.31 -2.05
C -0.93 -0.63 -0.73
C -1.38 0.80 -0.90
C -0.94 1.65 -2.01
O -2.25 1.06 -2.02
C 0.29 -0.76 0.20
C 0.09 -0.01 1.49
C -0.74 -0.53 2.48
C -0.95 0.18 3.65
N -0.39 1.37 3.91
C 0.40 1.87 2.96
C 0.67 1.23 1.76
C 1.56 -0.37 -0.56
C 1.81 -1.36 -1.70
H 0.66 -2.16 -3.42
H -1.53 -1.52 -2.67
H -1.77 -1.15 -0.25
H -1.70 1.30 0.01
H -0.26 1.24 -2.75
H -0.92 2.72 -1.88
H 0.37 -1.82 0.46
H -1.22 -1.50 2.34
H -1.59 -0.23 4.43
H 0.85 2.83 3.18
H 1.32 1.71 1.04
H 2.42 -0.36 0.12
H 1.46 0.63 -0.96
H 2.21 -2.29 -1.30
H 2.57 -0.97 -2.37

Vibrational wavenumbers, cm⁻¹: 35, 55, 86, 91, 144, 183, 220, 252, 277, 313, 380, 384, 404, 465, 520, 560, 587, 645, 678, 728, 737, 760, 783, 824, 859, 869, 880, 886, 914, 952, 980, 983, 991, 1001, 1004, 1010, 1064, 1072, 1087, 1092, 1102, 1124, 1125, 1166, 1173, 1192, 1203, 1240, 1245, 1257, 1273, 1293, 1303, 1328, 1340, 1361, 1366, 1381, 1410, 1422, 1444, 1447, 1485, 1503, 1526, 1532, 1606, 1647, 1702, 3009, 3018, 3020, 3040, 3065, 3089, 3112, 3138, 3160, 3168, 3170, 3185, 3190, 3201, 3207
Zero-point energy: 159.7 kcal/mol
Entropy at 298.15 K (vibrations below 60 cm^-1 counted as 60): 466.3 J/(mol K)
Rotational constants (GHz): 1.049, 0.429, 0.372